A distorted molecule, calculated positions (bohr) and forces (hartree/bohr, ±0.00018). Atoms in the order of the SMILES, hydrogens last

## C#CC[C@H](Nc1ccc(Cl)cc1)C(=O)O

Energy above the relaxed shape: 0.0146 hartree

atom  x (bohr)  y (bohr)  z (bohr)  Fx (hartree/bohr)  Fy (hartree/bohr)  Fz (hartree/bohr)
C1    -3.116    -3.694    -4.476    -0.0138            -0.0546            -0.0128
C2    -2.517    -1.597    -3.938    0.0121             0.0353             0.0063
C3    -1.812    0.961     -3.190    -0.0190            0.0047             0.0103
C4    -2.552    1.473     -0.320    -0.0190            0.0290             -0.0446
N5    -1.364    -0.041    1.410     0.0340             -0.0490            0.0361
C6    1.293     -0.189    1.595     -0.0150            0.0099             0.0080
C7    2.412     -2.304    2.715     -0.0241            -0.0053            -0.0012
C8    4.962     -2.342    3.115     0.0264             -0.0235            0.0117
C9    6.459     -0.303    2.413     0.0125             -0.0064            0.0025
Cl10  9.747     -0.417    2.874     -0.0111            -0.0006            -0.0011
C11   5.393     1.802     1.327     0.0043             -0.0011            0.0028
C12   2.810     1.872     0.988     -0.0157            0.0165             -0.0154
C13   -5.369    1.021     -0.062    -0.0046            0.0628             -0.0348
O14   -6.386    -0.582    1.078     -0.0129            -0.0298            0.0185
O15   -6.728    2.886     -1.424    0.0431             -0.0193            0.0138
H16   -3.606    -5.640    -4.970    0.0046             0.0219             0.0052
H17   -2.736    2.393     -4.385    0.0023             -0.0067            0.0043
H18   0.189     1.245     -3.295    0.0124             -0.0011            -0.0036
H19   -2.136    3.524     -0.057    -0.0066            -0.0137            0.0038
H20   -2.191    -1.776    1.733     0.0021             0.0186             -0.0058
H21   1.173     -3.874    3.302     0.0109             0.0076             -0.0038
H22   5.883     -4.028    3.960     -0.0088            0.0153             -0.0064
H23   6.591     3.338     0.790     0.0019             0.0075             -0.0021
H24   1.932     3.588     0.181     0.0079             -0.0123            0.0058
H25   -8.439    2.440     -1.223    -0.0239            -0.0056            0.0023